Conformers, calculated (gas phase, atoms numbered as in the SMILES, hydrogens last, ±0.4 kJ/mol):

**O/N=C/N(c1ccno1)C1SCCCCS1**

{"conformer": "1", "shape": "H17-O1-N2-C3 -180°; N2-C3-N4-C5 -7°; C3-N4-C5-C6 9°; C3-N4-C10-S11 -63°", "energy_above_the_lowest_kj_per_mol": 0.0}
{"conformer": "2", "shape": "H17-O1-N2-C3 179°; N2-C3-N4-C5 4°; C3-N4-C5-C6 -6°; C3-N4-C10-S11 -66°", "energy_above_the_lowest_kj_per_mol": 3.7}
{"conformer": "3", "shape": "H17-O1-N2-C3 -180°; N2-C3-N4-C5 174°; C3-N4-C5-C6 -174°; C3-N4-C10-S11 111°", "energy_above_the_lowest_kj_per_mol": 3.7}
{"conformer": "4", "shape": "H17-O1-N2-C3 179°; N2-C3-N4-C5 176°; C3-N4-C5-C6 -175°; C3-N4-C10-S11 112°", "energy_above_the_lowest_kj_per_mol": 4.3}
{"conformer": "5", "shape": "H17-O1-N2-C3 180°; N2-C3-N4-C5 1°; C3-N4-C5-C6 -6°; C3-N4-C10-S11 -107°", "energy_above_the_lowest_kj_per_mol": 6.4}

**O/N=C\N(c1ccno1)C1SCCCCS1**

{"conformer": "1", "shape": "H17-O1-N2-C3 176°; N2-C3-N4-C5 -155°; C3-N4-C5-C6 -164°; C3-N4-C10-S11 96°", "energy_above_the_lowest_kj_per_mol": 0.0}
{"conformer": "2", "shape": "H17-O1-N2-C3 175°; N2-C3-N4-C5 55°; C3-N4-C5-C6 7°; C3-N4-C10-S11 -60°", "energy_above_the_lowest_kj_per_mol": 0.8}
{"conformer": "3", "shape": "H17-O1-N2-C3 175°; N2-C3-N4-C5 51°; C3-N4-C5-C6 10°; C3-N4-C10-S11 -72°", "energy_above_the_lowest_kj_per_mol": 1.7}
{"conformer": "4", "shape": "H17-O1-N2-C3 175°; N2-C3-N4-C5 -155°; C3-N4-C5-C6 -161°; C3-N4-C10-S11 98°", "energy_above_the_lowest_kj_per_mol": 1.9}
{"conformer": "5", "shape": "H17-O1-N2-C3 178°; N2-C3-N4-C5 -150°; C3-N4-C5-C6 23°; C3-N4-C10-S11 96°", "energy_above_the_lowest_kj_per_mol": 2.0}

**OC[C@@H](Cc1ccc(F)cc1)c1ccco1**

{"conformer": "1", "shape": "H17-O1-C2-C3 55°; O1-C2-C3-C4 174°; C2-C3-C4-C5 -176°; C3-C4-C5-C6 88°; C2-C3-C12-C13 115°", "energy_above_the_lowest_kj_per_mol": 0.0}
{"conformer": "2", "shape": "H17-O1-C2-C3 -56°; O1-C2-C3-C4 -53°; C2-C3-C4-C5 -61°; C3-C4-C5-C6 92°; C2-C3-C12-C13 122°", "energy_above_the_lowest_kj_per_mol": 0.8}
{"conformer": "3", "shape": "H17-O1-C2-C3 71°; O1-C2-C3-C4 55°; C2-C3-C4-C5 62°; C3-C4-C5-C6 84°; C2-C3-C12-C13 -12°", "energy_above_the_lowest_kj_per_mol": 3.3}
{"conformer": "4", "shape": "H17-O1-C2-C3 55°; O1-C2-C3-C4 175°; C2-C3-C4-C5 -62°; C3-C4-C5-C6 -71°; C2-C3-C12-C13 105°", "energy_above_the_lowest_kj_per_mol": 4.1}
{"conformer": "5", "shape": "H17-O1-C2-C3 73°; O1-C2-C3-C4 60°; C2-C3-C4-C5 -173°; C3-C4-C5-C6 -85°; C2-C3-C12-C13 119°", "energy_above_the_lowest_kj_per_mol": 4.5}

**C#CC(=O)CC(=O)COC**

{"conformer": "1", "shape": "C2-C3-C5-C6 168°; C3-C5-C6-O7 121°; C5-C6-C8-O9 -20°; C6-C8-O9-C10 169°", "energy_above_the_lowest_kj_per_mol": 0.0}
{"conformer": "2", "shape": "C2-C3-C5-C6 162°; C3-C5-C6-O7 124°; C5-C6-C8-O9 -20°; C6-C8-O9-C10 166°", "energy_above_the_lowest_kj_per_mol": 0.0}
{"conformer": "3", "shape": "C2-C3-C5-C6 -34°; C3-C5-C6-O7 128°; C5-C6-C8-O9 -5°; C6-C8-O9-C10 169°", "energy_above_the_lowest_kj_per_mol": 5.1}
{"conformer": "4", "shape": "C2-C3-C5-C6 -72°; C3-C5-C6-O7 -5°; C5-C6-C8-O9 -12°; C6-C8-O9-C10 179°", "energy_above_the_lowest_kj_per_mol": 7.2}